# Electron affinities of radicals (computed, gas phase, 298.15 K, ±0.5 kcal/mol)

radical,anion,electron affinity (kcal/mol)
[S]c1cccc2cc[nH]c12,[S-]c1cccc2cc[nH]c12,55.5
Sc1cccc2c1[N]C=C2,Sc1cccc2cc[n-]c12,61.3